Bonds broken and formed (computed, isolated molecules, 298.15 K, bond dissociation enthalpies in kJ/mol, ±2 kJ/mol)

C#CCC=NCc1ccccc1 + O (water) → C#CCO (hydroxymethylacetylene) + C=NCc1ccccc1; broken C-C in C#CCC=NCc1ccccc1 328.7, O-H in O (water) 496.4; formed C-O in C#CCO (hydroxymethylacetylene) 337.1, C-H in C=NCc1ccccc1 407.2; ΔH 825.1 - 744.3 = 80.8 kJ/mol

C#CCN=CCBr + S (hydrogen sulfide) → C#CCN=CCS + Br (hydrogen bromide); broken C-Br in C#CCN=CCBr 246.9, S-H in S (hydrogen sulfide) 380.5; formed C-S in C#CCN=CCS 268.5, Br-H in Br (hydrogen bromide) 364.7; ΔH 627.4 - 633.2 = -5.8 kJ/mol